# Tautomeric equilibria (calculated, gas phase, 298.15 K, from a machine-learned potential, ±0.02 eV)

tautomer A: tautomer B, ΔH (A to B) (eV), ΔG (A to B) (eV)
- O=C(O)CCC(=O)OC[N+](=O)[O-]: O=C(CC=C(O)O)OC[N+](=O)[O-], 1.042, 1.065
- O=C(O)CCC(=O)OC[N+](=O)[O-]: O=C(O)CC=C(O)OC=[N+]([O-])O, 1.712, 1.721
- O=C(O)CCC(=O)OC[N+](=O)[O-]: O=C(O)CC=C(O)OC[N+](=O)[O-], 1.050, 1.070
- O=C(O)CCC(=O)OC[N+](=O)[O-]: O=C(O)CCC(=O)OC=[N+]([O-])O, 0.787, 0.736
- O=C(O)COC(=O)CC(=O)OO: O=C(CC(=O)OC=C(O)O)OO, 1.048, 1.051
- O=C(O)COC(=O)CC(=O)OO: O=C(O)COC(=O)C=C(O)OO, 0.550, 0.565
- O=C(O)COC(=O)CC(=O)OO: O=C(C=C(O)OC=C(O)O)OO, 1.519, 1.512
- O=C(O)COC(=O)CC(=O)OO: O=C(O)COC(O)=CC(=O)OO, 0.411, 0.461
- O=C(O)COC(=O)CC1CC1: O=C(O)COC(O)=CC1CC1, 1.155, 1.140
- O=C(O)COC(=O)CC1CC1: OC(O)=COC(O)=CC1CC1, 2.184, 2.194
- O=C(O)COC(=O)CC1CC1: O=C(CC1CC1)OC=C(O)O, 1.075, 1.093
- O=C(O)COC(=O)CCO: OCC=C(O)OC=C(O)O, 2.209, 2.225
- O=C(O)COC(=O)CCO: O=C(O)COC(O)=CCO, 1.214, 1.194
- O=C(O)COC(=O)CCO: O=C(CCO)OC=C(O)O, 1.232, 1.192
- O=C(O)COC(=O)CF: O=C(CF)OC=C(O)O, 1.107, 1.067
- O=C(O)COC(=O)CF: OC(O)=COC(O)=CF, 2.216, 2.218
- O=C(O)COC(=O)CF: O=C(O)COC(O)=CF, 1.256, 1.261
- O=CCC(=O)OCC1CC1: O=C(C=CO)OCC1CC1, -0.147, -0.092
- O=CCC(=O)OCF: O=C(C=CO)OCF, -0.162, -0.100
- O=CCC(=O)OCF: O=CC=C(O)OCF, 0.198, 0.264
- O=CCC(=O)OCO: O=C(C=CO)OCO, -0.161, -0.095
- O=CCC(=O)OCc1ccccc1: O=C(C=CO)OCc1ccccc1, -0.146, -0.081
- O=CCOC(=O)CC(F)(F)F: OC=COC(O)=CC(F)(F)F, 1.412, 1.396
- O=CCOC(=O)CC(F)(F)F: O=CCOC(O)=CC(F)(F)F, 1.008, 1.024
- O=CCOC(=O)CC(F)(F)F: O=C(CC(F)(F)F)OC=CO, 0.281, 0.277
- O=CCOC(=O)CC1CC1: OC=COC(O)=CC1CC1, 1.375, 1.374
- O=CCOC(=O)CC1CC1: O=CCOC(O)=CC1CC1, 1.115, 1.118
- O=CCOC(=O)CC1CC1: O=C(CC1CC1)OC=CO, 0.289, 0.277
- O=CCOC(=O)CF: O=C(CF)OC=CO, 0.446, 0.425
- O=CCOC(=O)CF: OC=COC(O)=CF, 1.538, 1.528
- O=CCOC(=O)CF: O=CCOC(O)=CF, 1.179, 1.189